# Proton affinities of OB(O)C1CCC(C2CCC2)C1, calculated (gas phase, 298.15 K, ±2 kJ/mol)

ion formed: atom, proton affinity (kJ/mol)
OB([OH2+])C1CCC(C2CCC2)C1: O, 779.7